**Calculated geometry of CC(=O)OCOC(=O)/C=C\CCl, C7H9ClO4 (isolated molecules, Å, at the energy minimum)**

Rotational constants (GHz): 1.597, 0.298, 0.277

21
CC(=O)OCOC(=O)/C=C\CCl
O -0.6779 -0.2752 -2.0067
H -2.6250 -0.2179 -1.3433
C 1.7308 1.8328 2.6510
Cl 3.3554 1.3404 3.2203
C -0.4654 0.7526 0.8024
C -0.2087 0.2791 2.1762
O -1.3580 -0.0725 0.1976
H 0.3816 -1.3815 -4.0775
H 1.7934 2.0360 1.5908
H -1.6581 1.3161 -1.2927
H -0.8489 -0.5186 2.5223
H 0.1537 -3.0591 -3.5140
O 0.0113 1.7212 0.2682
C -1.6650 0.2430 -1.1458
H 1.2455 -1.9438 -2.6562
C -0.8208 -1.5900 -2.3377
H 1.4854 2.7496 3.1821
O -1.7393 -2.2669 -1.9687
C 0.7512 0.7575 2.9753
C 0.3121 -2.0316 -3.2086
H 0.8468 0.3287 3.9651